**Calculated geometry (gas phase, Å, at the energy minimum)**

**O=C(/C=C\CC1CC1)CC(F)(F)F, C9H11F3O**

Rotational constants (GHz): 2.119, 0.330, 0.316

24
O=C(/C=C\CC1CC1)CC(F)(F)F
H 1.5119 3.2222 2.8953
H 1.9729 1.4719 2.6898
F -0.2865 -3.7399 -0.8201
C 0.1866 -0.9367 -1.0914
H -2.2766 0.8912 0.4953
C -1.0610 -0.2252 -0.7480
H 0.4662 -0.0603 1.5000
C -1.3001 0.4263 0.4009
H -0.6739 2.7809 1.7944
C -0.6995 -3.1496 -1.9447
C 1.4174 2.3183 2.3136
C 1.2768 2.4476 0.8199
C -0.3886 0.6065 1.5713
C 0.0994 2.0364 1.6545
H 1.2802 3.4407 0.3979
H 1.1208 -2.2359 -2.4973
H -0.3429 -1.4445 -3.1277
H 1.7305 1.6803 0.2108
F -2.0022 -2.8776 -1.7940
H -1.8521 -0.2806 -1.4841
O 1.2511 -0.7707 -0.5305
F -0.5975 -4.0478 -2.9301
C 0.1104 -1.9176 -2.2571
H -0.9431 0.3641 2.4814

**O=C(/C=C/CC1CC1)CCc1ccccc1, C15H18O**

Rotational constants (GHz): 1.353, 0.164, 0.156

34
O=C(/C=C/CC1CC1)CCc1ccccc1
H 0.8744 -2.3430 1.7828
C -1.0883 -1.9502 2.5439
C 0.4425 1.3462 -1.4046
H -0.4797 0.3215 1.1513
H -0.2033 3.1343 -2.3326
C 2.6864 1.9655 -3.8465
C 1.5226 0.8878 -0.7623
C 1.8207 2.8041 -2.9510
H 2.7078 4.0775 -4.5430
C -1.7914 -1.2257 3.5063
H -4.6171 -3.0886 3.7032
H 3.7517 1.9591 -3.6744
H 1.2403 3.1362 -5.0642
C -3.6375 -2.7691 3.3771
H -0.5406 1.0203 -1.0817
C 0.2618 -1.4888 2.0694
C 0.4610 2.2957 -2.5635
H -1.1460 -3.6679 1.2621
H 0.0055 1.7952 -3.4251
H -0.3869 -1.0352 0.0580
H 2.3340 3.3745 -2.1880
H 2.2751 1.0259 -4.1861
H -3.3891 -4.3901 1.9920
H 2.5203 1.1849 -1.0594
O 2.5148 -0.4068 0.9085
C -3.0557 -1.6295 3.9218
H 0.7930 -0.9831 2.8753
C -2.9471 -3.4993 2.4159
C -1.6831 -3.0907 2.0045
C 1.4774 -0.0470 0.3822
H -1.3386 -0.3428 3.9405
C 2.0620 3.2309 -4.3694
C 0.1349 -0.5414 0.8821
H -3.5820 -1.0601 4.6751